One bond to hydrogen stretched or pressed: calculated positions (Å) and forces (eV/Å, ±0.009); atoms in the order of the SMILES, hydrogens last

molecule                        bond    relaxed length (Å)  length (Å)  force on H, away from its neighbour (eV/Å)  energy above the relaxed shape (eV)
CCc1ccnc(B(O)O)n1               C1–H13  1.088               1.197       -2.656                                      0.159
C=C(C)[C@H]1COC(=O)[C@H]1C(F)F  C5–H19  1.086               1.302       -3.984                                      0.528

CCc1ccnc(B(O)O)n1

atom x y z Fx Fy Fz
C1 0.158 1.476 -2.411 -2.101 0.474 0.990
C2 0.528 0.024 -2.109 -0.095 0.053 0.023
C3 0.582 -0.223 -0.633 -0.046 0.001 0.031
C4 1.781 -0.360 0.059 0.021 0.006 -0.041
C5 1.715 -0.549 1.430 0.002 0.006 0.032
N6 0.556 -0.601 2.086 -0.029 -0.007 0.009
C7 -0.555 -0.462 1.345 0.043 0.005 -0.026
B8 -1.947 -0.529 2.103 -0.019 -0.002 0.027
O9 -1.975 -0.708 3.442 -0.004 0.002 -0.016
O10 -3.098 -0.406 1.405 0.010 0.003 -0.006
N11 -0.587 -0.274 0.018 0.014 -0.017 0.002
H12 0.093 1.642 -3.484 -0.086 0.017 0.025
H13 -0.900 1.743 -1.920 2.353 -0.581 -1.087
H14 0.904 2.158 -2.004 -0.076 0.031 0.045
H15 1.491 -0.220 -2.556 0.015 0.018 -0.011
H16 -0.220 -0.642 -2.539 -0.001 -0.002 -0.003
H17 2.731 -0.322 -0.455 -0.011 -0.003 0.003
H18 2.614 -0.663 2.022 0.006 -0.001 0.001
H19 -1.074 -0.777 3.771 0.006 -0.002 0.004
H20 -2.890 -0.286 0.473 -0.004 0.000 0.001

C=C(C)[C@H]1COC(=O)[C@H]1C(F)F

atom x y z Fx Fy Fz
C1 1.332 -1.294 1.343 0.007 -0.007 0.006
C2 1.214 -0.570 0.229 0.013 -0.008 0.026
C3 2.378 0.173 -0.358 -0.003 0.009 0.008
C4 -0.061 -0.484 -0.566 -0.062 0.022 0.205
C5 -1.188 -1.438 -0.183 -0.677 -0.069 3.329
O6 -2.374 -0.879 -0.780 0.158 -0.158 0.160
C7 -2.221 0.442 -0.985 -0.016 0.118 -0.003
O8 -3.097 1.153 -1.381 0.038 -0.055 0.019
C9 -0.800 0.864 -0.621 0.008 0.007 0.000
C10 -0.872 1.669 0.660 0.001 -0.022 0.025
F11 -1.266 0.882 1.696 0.002 0.061 0.004
F12 0.344 2.176 0.979 0.001 0.001 -0.007
H13 2.279 -1.345 1.861 0.025 0.008 0.004
H14 0.508 -1.841 1.776 0.026 0.012 -0.019
H15 3.267 0.051 0.256 -0.009 0.004 -0.007
H16 2.162 1.238 -0.438 0.003 -0.009 -0.003
H17 2.599 -0.194 -1.362 0.003 -0.003 -0.011
H18 0.199 -0.707 -1.606 -0.024 -0.041 0.002
H19 -1.377 -1.500 1.104 0.567 0.150 -3.941
H20 -1.056 -2.436 -0.589 -0.056 -0.013 0.199
H21 -0.429 1.533 -1.396 -0.003 -0.011 0.005
H22 -1.576 2.496 0.577 -0.002 0.001 -0.003